Computed conformers (gas phase, atoms numbered as in the SMILES, hydrogens last, machine-learned potential, ±0.4 kJ/mol):

**CN(C)[C@](C)(c1nn[nH]n1)[C@H]1CNCC[C@H]2CCCCS[C@H]2C1**

conformer	shape	energy above the lowest (kJ/mol)
1	C1-N2-C4-C5 -174°; N2-C4-C6-N7 -80°; N2-C4-C11-C12 -179°	0.00
2	C1-N2-C4-C5 53°; N2-C4-C6-N7 94°; N2-C4-C11-C12 -176°	2.86
3	C1-N2-C4-C5 64°; N2-C4-C6-N7 -78°; N2-C4-C11-C12 178°	3.57
4	C1-N2-C4-C5 63°; N2-C4-C6-N7 -55°; N2-C4-C11-C12 42°	4.24
5	C1-N2-C4-C5 -166°; N2-C4-C6-N7 100°; N2-C4-C11-C12 175°	7.67

**CN(C)[C@](C)(c1nn[nH]n1)[C@H]1CNCC[C@H]2CCCCS[C@@H]2C1**

conformer	shape	energy above the lowest (kJ/mol)
1	C1-N2-C4-C5 52°; N2-C4-C6-N7 92°; N2-C4-C11-C12 -178°	0.00
2	C1-N2-C4-C5 53°; N2-C4-C6-N7 -82°; N2-C4-C11-C12 -178°	4.76
3	C1-N2-C4-C5 -172°; N2-C4-C6-N7 -84°; N2-C4-C11-C12 177°	12.54
4	C1-N2-C4-C5 57°; N2-C4-C6-N7 -18°; N2-C4-C11-C12 -51°	16.82
5	C1-N2-C4-C5 167°; N2-C4-C6-N7 -85°; N2-C4-C11-C12 172°	17.38